Computed deprotonation enthalpy by substituent (gas phase, 298.15 K, from a machine-learned potential, ±0.5 kcal/mol)

substituent: molecule | product | deprotonation enthalpy (kcal/mol)
- chloro: C#CCC(=O)NCCl | C#C[CH-]C(=O)NCCl | 346.2
- methylthio: C#CCC(=O)NCSC | C#C[CH-]C(=O)NCSC | 350.6
- vinyl: C#CCC(=O)NCC=C | C#C[CH-]C(=O)NCC=C | 355.0
- methoxycarbonyl: C#CCC(=O)NCC(=O)OC | C#C[CH-]C(=O)NCC(=O)OC | 355.2
- bromo: C#CCC(=O)NCBr | C#C[CH-]C(=O)NCBr | 343.7
- amino: C#CCC(=O)NCN | C#C[CH-]C(=O)NCN | 353.1
- acetoxy: C#CCC(=O)NCOC(C)=O | C#C[CH-]C(=O)NCOC(C)=O | 350.7
- methylsulfonyl: C#CCC(=O)NCS(C)(=O)=O | C#C[CH-]C(=O)NCS(C)(=O)=O | 341.6
- H: C#CCC(=O)NC | C#C[CH-]C(=O)NC | 357.2
- nitro: C#CCC(=O)NC[N+](=O)[O-] | C#C[CH-]C(=O)NC[N+](=O)[O-] | 343.6
- phenyl: C#CCC(=O)NCc1ccccc1 | C#C[CH-]C(=O)NCc1ccccc1 | 353.4
- methyl: C#CCC(=O)NCC | C#C[CH-]C(=O)NCC | 356.7
- ethynyl: C#CCNC(=O)CC#C | C#C[CH-]C(=O)NCC#C | 353.2
- cyclopropyl: C#CCC(=O)NCC1CC1 | C#C[CH-]C(=O)NCC1CC1 | 356.3
- acetamido: C#CCC(=O)NCNC(C)=O | C#C[CH-]C(=O)NCNC(C)=O | 348.8
- aminomethyl: C#CCC(=O)NCCN | C#C[CH-]C(=O)NCCN | 355.4
- ethyl: C#CCC(=O)NCCC | C#C[CH-]C(=O)NCCC | 356.1
- methoxy: C#CCC(=O)NCOC | C#C[CH-]C(=O)NCOC | 351.7
- benzyl: C#CCC(=O)NCCc1ccccc1 | C#C[CH-]C(=O)NCCc1ccccc1 | 352.6
- isopropyl: C#CCC(=O)NCC(C)C | C#C[CH-]C(=O)NCC(C)C | 356.1
- cyano: C#CCC(=O)NCC#N | C#C[CH-]C(=O)NCC#N | 345.7
- mercapto: C#CCC(=O)NCS | C#C[CH-]C(=O)NCS | 349.7
- tert-butyl: C#CCC(=O)NCC(C)(C)C | C#C[CH-]C(=O)NCC(C)(C)C | 355.4
- hydroxymethyl: C#CCC(=O)NCCO | C#C[CH-]C(=O)NCCO | 347.5
- formyl: C#CCC(=O)NCC=O | C#C[CH-]C(=O)NCC=O | 350.0
- dimethylamino: C#CCC(=O)NCN(C)C | C#C[CH-]C(=O)NCN(C)C | 354.0
- hydroxy: C#CCC(=O)NCO | C#C[CH-]C(=O)NCO | 349.5
- acetyl: C#CCC(=O)NCC(C)=O | C#C[CH-]C(=O)NCC(C)=O | 350.2
- carbamoyl: C#CCC(=O)NCC(N)=O | C#C[CH-]C(=O)NCC(N)=O | 345.5
- carboxy: C#CCC(=O)NCC(=O)O | C#C[CH-]C(=O)NCC(=O)O | 337.4
- 2-hydroxyethyl: C#CCC(=O)NCCCO | C#C[CH-]C(=O)NCCCO | 348.9